# Tautomeric equilibria (calculated, isolated molecules, 298.15 K, from a machine-learned potential, ±1.7 kJ/mol)

tautomer A	tautomer B	ΔH (A to B) (kJ/mol)	ΔG (A to B) (kJ/mol)
C=CNC(C=C)C(N)=O	C=CC(N=CC)C(N)=O	-21.5	-24.6
C=CNC(C=C)C(N)=O	C=CNC(C=C)C(=N)O	58.4	60.9
C=CNC(C=C)C(N)=O	C=CC(N=CC)=C(N)O	40.2	39.7
C=CNC(C=C)C(N)=O	C=CNC(C=C)=C(N)O	64.9	65.0
COCC=C=O	COCC#CO	134.4	131.6